Isomers, calculated (gas phase, 298.15 K, from a machine-learned potential, ±0.8 kJ/mol)

C4H9NO3S:

isomer: ΔH relative to the lowest isomer listed (kJ/mol)
C[S@@](=O)[C@H](CCO)N=O: 0.0
C[S@@](=O)[C@@H](CCO)N=O: 5.7

C9H17N:

CC(C)[C@@H]1CN[C@H]2CC[C@H]21: 5.0
CC(C)[C@@H]1CN[C@@H]2CC[C@@H]21: 0.0
CC(C)[C@@H]1CN[C@@H]2CC[C@H]21: 94.1
CC(C)[C@@H]1CN[C@H]2CC[C@@H]21: 102.1

C6H7F3O:

C=C/C=C/OCC(F)(F)F: 0.0
C=C/C=C\OCC(F)(F)F: 4.1